Conformers (calculated, isolated molecules, atoms numbered as in the SMILES, hydrogens last, ±0.1 kcal/mol)

**CSCNc1cccc(C(C)C)c1**

conformer	shape	energy above the lowest (kcal/mol)
1	C1-S2-C3-N4 59°; S2-C3-N4-C5 84°; C3-N4-C5-C6 164°; C8-C9-C10-C11 121°	0.00
2	C1-S2-C3-N4 -69°; S2-C3-N4-C5 -174°; C3-N4-C5-C6 162°; C8-C9-C10-C11 115°	0.08
3	C1-S2-C3-N4 -70°; S2-C3-N4-C5 -174°; C3-N4-C5-C6 -19°; C8-C9-C10-C11 -63°	0.09
4	C1-S2-C3-N4 69°; S2-C3-N4-C5 174°; C3-N4-C5-C6 20°; C8-C9-C10-C11 117°	0.18
5	C1-S2-C3-N4 70°; S2-C3-N4-C5 174°; C3-N4-C5-C6 -162°; C8-C9-C10-C11 -61°	0.20

**C[C@@H]1c2ccc(F)cc2C(C)(C)[C@@]1(/N=N/c1nc(Cl)cs1)B(O)O**

conformer	shape	energy above the lowest (kcal/mol)
1	C10-C13-N14-N15 97°; N14-N15-C16-N17 -178°; C10-C13-B22-O23 89°; C13-B22-O23-H39 -179°; C13-B22-O24-H40 -8°; hydrogen bond O24-H···N15 1.93 Å	0.00
2	C10-C13-N14-N15 78°; N14-N15-C16-N17 -178°; C10-C13-B22-O23 -94°; C13-B22-O23-H39 1°; C13-B22-O24-H40 -178°; hydrogen bond O23-H···N15 1.94 Å	2.74
3	C10-C13-N14-N15 144°; N14-N15-C16-N17 179°; C10-C13-B22-O23 126°; C13-B22-O23-H39 180°; C13-B22-O24-H40 -175°	4.84
4	C10-C13-N14-N15 -177°; N14-N15-C16-N17 180°; C10-C13-B22-O23 -96°; C13-B22-O23-H39 -179°; C13-B22-O24-H40 -178°	8.82

**C[C@@H]1c2ccc(F)cc2C(C)(C)[C@@]1(/N=N\c1nc(Cl)cs1)B(O)O**

conformer	shape	energy above the lowest (kcal/mol)
1	C10-C13-N14-N15 -179°; N14-N15-C16-N17 -14°; C10-C13-B22-O23 75°; C13-B22-O23-H39 5°; C13-B22-O24-H40 175°	0.00
2	C10-C13-N14-N15 -174°; N14-N15-C16-N17 -25°; C10-C13-B22-O23 80°; C13-B22-O23-H39 -177°; C13-B22-O24-H40 -6°	1.25
3	C10-C13-N14-N15 -176°; N14-N15-C16-N17 -20°; C10-C13-B22-O23 76°; C13-B22-O23-H39 4°; C13-B22-O24-H40 -6°	2.08

**C[C@@H]1c2ccc(F)cc2C(C)(C)[C@]1(/N=N\c1nc(Cl)cs1)B(O)O**

conformer	shape	energy above the lowest (kcal/mol)
1	C10-C13-N14-N15 176°; N14-N15-C16-N17 24°; C10-C13-B22-O23 83°; C13-B22-O23-H39 9°; C13-B22-O24-H40 173°	0.00
2	C10-C13-N14-N15 -170°; N14-N15-C16-N17 -13°; C10-C13-B22-O23 84°; C13-B22-O23-H39 4°; C13-B22-O24-H40 -13°	2.18
3	C10-C13-N14-N15 -179°; N14-N15-C16-N17 17°; C10-C13-B22-O23 83°; C13-B22-O23-H39 -175°; C13-B22-O24-H40 175°	2.47

**C(=N/[C@@H]1CCC[C@@H]2CC[C@@H]2S1)/c1ccncc1**

conformer	shape	energy above the lowest (kcal/mol)
1	C1-N2-C3-C4 -138°; N2-C1-C12-C13 -42°	0.00
2	C1-N2-C3-C4 -131°; N2-C1-C12-C13 136°	0.97
3	C1-N2-C3-C4 -132°; N2-C1-C12-C13 -115°	2.00

**C(=N/[C@@H]1CCC[C@H]2CC[C@@H]2S1)/c1ccncc1**

conformer	shape	energy above the lowest (kcal/mol)
1	C1-N2-C3-C4 -132°; N2-C1-C12-C13 134°	0.00
2	C1-N2-C3-C4 -134°; N2-C1-C12-C13 138°	0.18
3	C1-N2-C3-C4 -136°; N2-C1-C12-C13 -43°	0.27
4	C1-N2-C3-C4 -135°; N2-C1-C12-C13 139°	0.80